Computed enthalpies of homolysis of NC(=O)c1cccc(OCC=O)c1 (isolated molecules, 298.15 K, from a machine-learned potential, ±0.02 eV):

| bond | radicals formed | enthalpy of homolysis (eV) |
| --- | --- | --- |
| C-O | NC(=O)c1cccc([O])c1 + [CH2]C=O | 2.527 |
| C-C | [CH2]Oc1cccc(C(N)=O)c1 + [CH]=O | 3.439 |
| C-H | NC(=O)c1cccc(O[CH]C=O)c1 + [H] | 3.721 |
| C-H | NC(=O)c1cccc(OC[C]=O)c1 + [H] | 3.895 |
| C-N | [NH2] + O=[C]c1cccc(OCC=O)c1 | 4.271 |
| C-C | N[C]=O + O=CCOc1c[c]ccc1 | 4.374 |
| C-O | NC(=O)c1c[c]ccc1 + [O]CC=O | 4.426 |
| C-H | NC(=O)c1[c]c(OCC=O)ccc1 + [H] | 4.805 |
| N-H | [NH]C(=O)c1cccc(OCC=O)c1 + [H] | 4.821 |
| C-H | NC(=O)c1[c]ccc(OCC=O)c1 + [H] | 4.854 |
| C-H | NC(=O)c1c[c]cc(OCC=O)c1 + [H] | 4.901 |
| C-H | NC(=O)c1cc[c]c(OCC=O)c1 + [H] | 4.931 |